Calculated conformers (gas phase, atoms numbered as in the SMILES, hydrogens last, ±0.1 kcal/mol)

OCC[C@H]1CC[C@@H]2CCCC[C@H]12

conformer: shape | energy above the lowest (kcal/mol)
- 1: H13-O1-C2-C3 179°; O1-C2-C3-C4 62°; C2-C3-C4-C5 64°; C6 on C7 equatorial; C4 on C12 axial | 0.00
- 2: H13-O1-C2-C3 -60°; O1-C2-C3-C4 -178°; C2-C3-C4-C5 69°; C6 on C7 equatorial; C4 on C12 axial | 0.23
- 3: H13-O1-C2-C3 179°; O1-C2-C3-C4 179°; C2-C3-C4-C5 63°; C6 on C7 equatorial; C4 on C12 axial | 0.38
- 4: H13-O1-C2-C3 -175°; O1-C2-C3-C4 -58°; C2-C3-C4-C5 -178°; C6 on C7 equatorial; C4 on C12 axial | 0.61
- 5: H13-O1-C2-C3 62°; O1-C2-C3-C4 -61°; C2-C3-C4-C5 -179°; C6 on C7 equatorial; C4 on C12 axial | 0.74

OCC[C@H]1CC[C@@H]2CCCC[C@@H]12

- 1: H13-O1-C2-C3 -179°; O1-C2-C3-C4 62°; C2-C3-C4-C5 65°; C6 on C7 equatorial; C4 on C12 equatorial | 0.00
- 2: H13-O1-C2-C3 62°; O1-C2-C3-C4 61°; C2-C3-C4-C5 65°; C6 on C7 equatorial; C4 on C12 equatorial | 0.07
- 3: H13-O1-C2-C3 57°; O1-C2-C3-C4 -178°; C2-C3-C4-C5 159°; C6 on C7 equatorial; C4 on C12 equatorial | 1.26
- 4: H13-O1-C2-C3 -62°; O1-C2-C3-C4 -174°; C2-C3-C4-C5 159°; C6 on C7 equatorial; C4 on C12 equatorial | 1.44
- 5: H13-O1-C2-C3 -64°; O1-C2-C3-C4 -62°; C2-C3-C4-C5 75°; C6 on C7 equatorial; C4 on C12 equatorial | 1.60

CC(=O)N[C@H](O)COC(F)(F)F

- 1: C1-C2-N4-C5 -173°; C2-N4-C5-O6 -60°; N4-C5-O6-H18 60°; N4-C5-C7-O8 -55°; C5-C7-O8-C9 -178°; hydrogen bond O6-H···O3 2.05 Å | 0.00
- 2: C1-C2-N4-C5 175°; C2-N4-C5-O6 -62°; N4-C5-O6-H18 64°; N4-C5-C7-O8 50°; C5-C7-O8-C9 177°; hydrogen bond O6-H···O3 2.24 Å | 0.09
- 3: C1-C2-N4-C5 -178°; C2-N4-C5-O6 -60°; N4-C5-O6-H18 61°; N4-C5-C7-O8 -64°; C5-C7-O8-C9 128°; hydrogen bond O6-H···O3 2.10 Å | 0.21
- 4: C1-C2-N4-C5 176°; C2-N4-C5-O6 52°; N4-C5-O6-H18 -52°; N4-C5-C7-O8 -61°; C5-C7-O8-C9 178°; hydrogen bond O6-H···O3 1.99 Å | 0.42
- 5: C1-C2-N4-C5 -173°; C2-N4-C5-O6 -62°; N4-C5-O6-H18 61°; N4-C5-C7-O8 -47°; C5-C7-O8-C9 -94°; hydrogen bond O6-H···O3 2.08 Å | 0.46

COC(=O)[C@H](CN1CC[C@@H]1[N+](=O)[O-])OCCNC(=O)CN

- 1: C1-O2-C3-O4 -1°; O2-C3-C5-C6 -68°; C3-C5-C6-N7 175°; C5-C6-N7-C8 -171°; C9-C10-N11-O12 -67°; hydrogen bond N17-H···O13 2.05 Å | 0.00
- 2: C1-O2-C3-O4 0°; O2-C3-C5-C6 -64°; C3-C5-C6-N7 174°; C5-C6-N7-C8 -170°; C9-C10-N11-O12 -68°; hydrogen bond N17-H···O13 2.05 Å | 0.01
- 3: C1-O2-C3-O4 -3°; O2-C3-C5-C6 -97°; C3-C5-C6-N7 57°; C5-C6-N7-C8 178°; C9-C10-N11-O12 -51°; hydrogen bond N17-H···N21 2.15 Å | 1.21
- 4: C1-O2-C3-O4 -1°; O2-C3-C5-C6 28°; C3-C5-C6-N7 70°; C5-C6-N7-C8 -144°; C9-C10-N11-O12 92°; hydrogen bond N17-H···N21 2.15 Å | 1.68
- 5: C1-O2-C3-O4 0°; O2-C3-C5-C6 -65°; C3-C5-C6-N7 -74°; C5-C6-N7-C8 74°; C9-C10-N11-O12 39° | 2.43

C=CC1(OC)CCCCC1

- 1: C1-C2-C3-O4 -127°; C2-C3-O4-C5 68°; C2 on C3 equatorial; O4 on C3 axial | 0.00
- 2: C1-C2-C3-O4 16°; C2-C3-O4-C5 73°; C2 on C3 equatorial; O4 on C3 axial | 0.37
- 3: C1-C2-C3-O4 -115°; C2-C3-O4-C5 68°; C2 on C3 axial; O4 on C3 equatorial | 1.13
- 4: C1-C2-C3-O4 -21°; C2-C3-O4-C5 -72°; C2 on C3 axial; O4 on C3 equatorial | 1.77
- 5: C1-C2-C3-O4 3°; C2-C3-O4-C5 -169°; C2 on C3 axial; O4 on C3 equatorial | 3.46

COc1ccc(C[C@H](Cl)C(F)F)cc1

- 1: C1-O2-C3-C4 0°; C5-C6-C7-C8 -87°; C6-C7-C8-Cl9 67°; C7-C8-C10-F11 -55° | 0.00
- 2: C1-O2-C3-C4 -180°; C5-C6-C7-C8 -80°; C6-C7-C8-Cl9 -69°; C7-C8-C10-F11 51° | 0.05
- 3: C1-O2-C3-C4 0°; C5-C6-C7-C8 -83°; C6-C7-C8-Cl9 -69°; C7-C8-C10-F11 50° | 0.18
- 4: C1-O2-C3-C4 178°; C5-C6-C7-C8 74°; C6-C7-C8-Cl9 -176°; C7-C8-C10-F11 180° | 0.46
- 5: C1-O2-C3-C4 1°; C5-C6-C7-C8 -102°; C6-C7-C8-Cl9 -173°; C7-C8-C10-F11 43° | 1.35